# Computed bond strengths of COCC1C=CC=CC=C1 (gas phase, 298.15 K, from a machine-learned potential, ±0.5 kcal/mol)

bond  radicals formed                             bond dissociation enthalpy (kcal/mol)
C-C   [CH2]OC + [CH]1C=CC=CC=C1                   61.1
C-H   COC[C]1C=CC=CC=C1 + hydrogen atom ([H])     74.2
C-O   methyl radical ([CH3]) + [O]CC1C=CC=CC=C1   83.9
C-O   methoxy radical (C[O]) + [CH2]C1C=CC=CC=C1  86.6
C-H   CO[CH]C1C=CC=CC=C1 + hydrogen atom ([H])    95.7
C-H   [CH2]OCC1C=CC=CC=C1 + hydrogen atom ([H])   96.4
C-H   COCC1C=[C]C=CC=C1 + hydrogen atom ([H])     107.2
C-H   COCC1C=C[C]=CC=C1 + hydrogen atom ([H])     108.0
C-H   COCC1[C]=CC=CC=C1 + hydrogen atom ([H])     110.0